Relaxed molecules: calculated positions (Å); atoms in no particular order

atom x y z
C1 0.128 0.263 3.409
C2 0.086 1.684 -0.946
C3 -0.664 1.448 1.453
H4 -3.111 -0.495 2.784
H5 -2.705 1.070 0.918
H6 0.124 -0.313 -0.256
H7 0.278 2.330 -1.797
H8 2.370 -3.526 -2.947
H9 0.925 0.042 4.105
C10 -1.119 -0.332 3.566
N11 0.973 -1.472 -2.389
C12 1.627 -3.227 -3.686
H13 0.322 3.132 0.584
H14 0.975 0.430 -3.176
C15 0.352 1.147 2.359
H16 1.982 -3.454 -4.686
C17 0.780 -0.207 -2.316
H18 -1.324 2.914 0.048
C19 -2.139 -0.038 2.667
H20 0.691 -3.749 -3.495
C21 0.302 0.369 -1.077
C22 -0.408 2.371 0.296
H23 1.325 1.606 2.238
O24 1.432 -1.822 -3.657
C25 -1.910 0.846 1.619
H26 -1.295 -1.017 4.382

Bonds of each atom but hydrogen, with their lengths:
C1: H9 1.081, C10 1.391, C15 1.391
C2: H7 1.086, C21 1.339, C22 1.503
C3: C15 1.394, C22 1.502, C25 1.394
C10: C1 1.391, C19 1.391, H26 1.080
N11: C17 1.282, O24 1.393
C12: H8 1.090, H16 1.085, H20 1.089, O24 1.419
C15: C1 1.391, C3 1.394, H23 1.083
C17: N11 1.282, H14 1.088, C21 1.448
C19: H4 1.080, C10 1.391, C25 1.390
C21: C2 1.339, H6 1.082, C17 1.448
C22: C2 1.503, C3 1.502, H13 1.093, H18 1.093
O24: N11 1.393, C12 1.419
C25: C3 1.394, H5 1.083, C19 1.390

Double bonds: C2=C21, N11=C17
Aromatic bonds: C1:C10, C1:C15, C3:C15, C3:C25, C10:C19, C19:C25

N11=C17 E: O24 and C21 on opposite sides
C21=C2 E: C17 and C22 on opposite sides

SMILES: CO/N=C/C=C/Cc1ccccc1

Atoms in the order of the SMILES: C12, O24, N11, C17, C21, C2, C22, C3, C25, C19, C10, C1, C15

atom x y z
C1 -1.011 1.129 1.867
H2 -0.429 -0.557 -2.059
H3 -1.946 1.517 1.462
H4 -0.014 -1.404 1.526
H5 0.798 -1.730 -2.624
H6 0.195 1.251 -0.004
C7 -0.135 0.586 0.781
H8 -1.255 0.361 2.599
C9 0.261 -0.683 0.768
H10 0.932 -0.009 -3.073
C11 0.623 -0.706 -2.298
O12 1.443 -0.388 -1.186
O13 1.057 -1.316 -0.150
H14 -0.520 1.950 2.390

Bonds of each atom but hydrogen, with their lengths:
C1: H3 1.090, C7 1.497, H8 1.089, H14 1.090
C7: C1 1.497, H6 1.080, C9 1.329
C9: H4 1.082, C7 1.329, O13 1.370
C11: H2 1.089, H5 1.089, H10 1.087, O12 1.418
O12: C11 1.418, O13 1.443
O13: C9 1.370, O12 1.443

Double bond: C7=C9

C7=C9 E: C1 and O13 on opposite sides

SMILES: C/C=C/OOC

Atoms in the order of the SMILES: C1, C7, C9, O13, O12, C11

atom x y z
H1 -2.033 -1.969 -0.895
H2 -0.560 -1.974 2.558
H3 2.342 -1.679 -0.565
H4 -3.962 1.048 0.307
O5 0.513 -1.077 1.016
O6 1.110 1.241 -0.981
H7 -0.864 0.907 -0.953
H8 1.784 2.656 0.379
H9 2.161 -1.202 -2.250
C10 -0.142 -1.008 2.278
C11 -1.701 -1.422 -0.011
C12 1.778 -1.039 -1.243
C13 -0.217 -1.316 -0.105
C14 2.146 0.384 -0.875
H15 -0.926 -0.253 2.280
B16 -2.374 0.016 -0.077
C17 1.429 2.599 -0.646
N18 0.355 -1.321 -1.241
H19 -2.043 -1.969 0.865
H20 0.628 -0.728 2.990
O21 -1.754 1.091 -0.624
H22 0.505 3.152 -0.766
H23 2.198 2.977 -1.313
O24 3.251 0.731 -0.560
O25 -3.628 0.157 0.433

Bonds of each atom but hydrogen, with their lengths:
O5: C10 1.424, C13 1.359
O6: C14 1.349, C17 1.435
C10: H2 1.089, O5 1.424, H15 1.088, H20 1.085
C11: H1 1.091, C13 1.491, B16 1.589, H19 1.088
C12: H3 1.090, H9 1.090, C14 1.515, N18 1.451
C13: O5 1.359, C11 1.491, N18 1.272
C14: O6 1.349, C12 1.515, O24 1.200
B16: C11 1.589, O21 1.356, O25 1.361
C17: O6 1.435, H8 1.086, H22 1.084, H23 1.086
N18: C12 1.451, C13 1.272
O21: H7 0.967, B16 1.356
O24: C14 1.200
O25: H4 0.960, B16 1.361

Double bonds: C13=N18, C14=O24

N18=C13 Z: C12 and O5 on the same side

SMILES: COC(=O)C/N=C(/CB(O)O)OC

Atoms in the order of the SMILES: C17, O6, C14, O24, C12, N18, C13, C11, B16, O25, O21, O5, C10

atom x y z
C1 -0.153 0.107 0.668
O2 3.150 1.359 -1.448
H3 -0.873 0.626 -1.306
N4 2.295 0.584 -1.275
H5 -0.384 1.069 1.121
H6 0.757 -0.280 1.124
C7 0.033 0.262 -0.830
F8 -1.415 -0.982 2.321
H9 0.325 -0.680 -1.292
C10 -1.272 -0.840 1.002
F11 -1.060 -2.059 0.488
F12 -2.444 -0.408 0.517
O13 1.040 1.242 -1.088

Bonds of each atom but hydrogen, with their lengths:
C1: H5 1.088, H6 1.089, C7 1.517, C10 1.504
O2: N4 1.167
N4: O2 1.167, O13 1.429
C7: C1 1.517, H3 1.086, H9 1.089, O13 1.429
F8: C10 1.334
C10: C1 1.504, F8 1.334, F11 1.340, F12 1.340
F11: C10 1.340
F12: C10 1.340
O13: N4 1.429, C7 1.429

Double bond: O2=N4

SMILES: O=NOCCC(F)(F)F

Atoms in the order of the SMILES: O2, N4, O13, C7, C1, C10, F11, F12, F8